Electron affinities of radicals, calculated (isolated molecules, 298.15 K, machine-learned potential, ±3 kJ/mol):

| radical | anion | electron affinity (kJ/mol) |
| --- | --- | --- |
| N#C[C](Cc1ccccc1)c1ccccc1 | N#C[C-](Cc1ccccc1)c1ccccc1 | 196 |
| N#C[C](OC(F)(F)F)c1ccccc1 | N#C[C-](OC(F)(F)F)c1ccccc1 | 231 |
| N#C[C](c1ccccc1)c1ccc(F)cc1 | N#C[C-](c1ccccc1)c1ccc(F)cc1 | 215 |
| N#C[CH]C(CCO)c1ccccc1 | N#C[CH-]C(CCO)c1ccccc1 | 166 |
| N#CCC(CC[O])c1ccccc1 | N#CCC(CC[O-])c1ccccc1 | 241 |
| N#C[CH]C(Cc1ccccc1)c1ccccc1 | N#C[CH-]C(Cc1ccccc1)c1ccccc1 | 174 |